## Computed proton affinities (gas phase, 298.15 K, from a machine-learned potential, ±1.9 kJ/mol)

### N=C(C=O)CB(O)O

| ion formed | atom | proton affinity (kJ/mol) |
| --- | --- | --- |
| [NH2+]=C(C=O)CB(O)O | N | 911.7 |
| N=C(C=[OH+])CB(O)O | O | 822.3 |
| N=C(C=O)CB(O)[OH2+] | O | 756.2 |

### N=C(CBr)C(F)F

| ion formed | atom | proton affinity (kJ/mol) |
| --- | --- | --- |
| [NH2+]=C(CBr)C(F)F | N | 851.0 |

### N=C(CC=O)C(F)F

| ion formed | atom | proton affinity (kJ/mol) |
| --- | --- | --- |
| [NH2+]=C(CC=O)C(F)F | N | 884.5 |